Calculated conformers (isolated molecules, atoms numbered as in the SMILES, hydrogens last, machine-learned potential, ±0.4 kJ/mol)

**N=C(CO)OCc1ccc([N+](=O)[O-])cc1**

{"conformer": "1", "shape": "N1-C2-C3-O4 6°; C2-C3-O4-H19 82°; N1-C2-O5-C6 -2°; C2-O5-C6-C7 -81°; O5-C6-C7-C8 -70°", "delta_e_kj_per_mol": 0.0}
{"conformer": "2", "shape": "N1-C2-C3-O4 5°; C2-C3-O4-H19 81°; N1-C2-O5-C6 0°; C2-O5-C6-C7 -85°; O5-C6-C7-C8 -78°", "delta_e_kj_per_mol": 0.1}
{"conformer": "3", "shape": "N1-C2-C3-O4 5°; C2-C3-O4-H19 79°; N1-C2-O5-C6 -2°; C2-O5-C6-C7 -79°; O5-C6-C7-C8 -62°", "delta_e_kj_per_mol": 0.1}
{"conformer": "4", "shape": "N1-C2-C3-O4 -7°; C2-C3-O4-H19 -80°; N1-C2-O5-C6 -4°; C2-O5-C6-C7 -82°; O5-C6-C7-C8 -72°", "delta_e_kj_per_mol": 0.3}
{"conformer": "5", "shape": "N1-C2-C3-O4 -6°; C2-C3-O4-H19 -79°; N1-C2-O5-C6 -1°; C2-O5-C6-C7 179°; O5-C6-C7-C8 -110°", "delta_e_kj_per_mol": 2.8}

**N=C(COC(F)(F)F)OCC(F)F**

{"conformer": "1", "shape": "N1-C2-C3-O4 1°; C2-C3-O4-C5 -179°; C3-O4-C5-F6 61°; N1-C2-O9-C10 3°; C2-O9-C10-C11 -80°", "delta_e_kj_per_mol": 0.0}
{"conformer": "2", "shape": "N1-C2-C3-O4 2°; C2-C3-O4-C5 105°; C3-O4-C5-F6 -56°; N1-C2-O9-C10 3°; C2-O9-C10-C11 -79°", "delta_e_kj_per_mol": 1.8}
{"conformer": "3", "shape": "N1-C2-C3-O4 0°; C2-C3-O4-C5 -108°; C3-O4-C5-F6 -64°; N1-C2-O9-C10 2°; C2-O9-C10-C11 -80°", "delta_e_kj_per_mol": 1.9}
{"conformer": "4", "shape": "N1-C2-C3-O4 0°; C2-C3-O4-C5 -178°; C3-O4-C5-F6 180°; N1-C2-O9-C10 -1°; C2-O9-C10-C11 -179°", "delta_e_kj_per_mol": 1.9}
{"conformer": "5", "shape": "N1-C2-C3-O4 -2°; C2-C3-O4-C5 -107°; C3-O4-C5-F6 56°; N1-C2-O9-C10 0°; C2-O9-C10-C11 180°", "delta_e_kj_per_mol": 6.9}

**N=C(COC(F)(F)F)OCCCl**

{"conformer": "1", "shape": "N1-C2-C3-O4 -1°; C2-C3-O4-C5 -179°; C3-O4-C5-F6 -61°; N1-C2-O9-C10 -1°; C2-O9-C10-C11 -77°", "delta_e_kj_per_mol": 0.0}
{"conformer": "2", "shape": "N1-C2-C3-O4 -1°; C2-C3-O4-C5 -180°; C3-O4-C5-F6 -60°; N1-C2-O9-C10 -2°; C2-O9-C10-C11 -179°", "delta_e_kj_per_mol": 1.4}
{"conformer": "3", "shape": "N1-C2-C3-O4 1°; C2-C3-O4-C5 107°; C3-O4-C5-F6 63°; N1-C2-O9-C10 -1°; C2-O9-C10-C11 -78°", "delta_e_kj_per_mol": 1.8}
{"conformer": "4", "shape": "N1-C2-C3-O4 0°; C2-C3-O4-C5 179°; C3-O4-C5-F6 -60°; N1-C2-O9-C10 0°; C2-O9-C10-C11 179°", "delta_e_kj_per_mol": 2.4}

**N=C(COC(F)(F)F)OCF**

{"conformer": "1", "shape": "N1-C2-C3-O4 -2°; C2-C3-O4-C5 -177°; C3-O4-C5-F6 -179°; N1-C2-O9-C10 -5°; C2-O9-C10-F11 -83°", "delta_e_kj_per_mol": 0.0}
{"conformer": "2", "shape": "N1-C2-C3-O4 0°; C2-C3-O4-C5 180°; C3-O4-C5-F6 180°; N1-C2-O9-C10 0°; C2-O9-C10-F11 -180°", "delta_e_kj_per_mol": 3.9}
{"conformer": "3", "shape": "N1-C2-C3-O4 -1°; C2-C3-O4-C5 -106°; C3-O4-C5-F6 56°; N1-C2-O9-C10 -1°; C2-O9-C10-F11 -180°", "delta_e_kj_per_mol": 5.7}
{"conformer": "4", "shape": "N1-C2-C3-O4 -139°; C2-C3-O4-C5 77°; C3-O4-C5-F6 -60°; N1-C2-O9-C10 1°; C2-O9-C10-F11 -83°", "delta_e_kj_per_mol": 13.2}

**N=C(COC(F)(F)F)OCO**

{"conformer": "1", "shape": "N1-C2-C3-O4 -1°; C2-C3-O4-C5 179°; C3-O4-C5-F6 -60°; N1-C2-O9-C10 3°; C2-O9-C10-O11 -67°; hydrogen bond O11-H···N1 2.17 Å", "delta_e_kj_per_mol": 0.0}
{"conformer": "2", "shape": "N1-C2-C3-O4 -1°; C2-C3-O4-C5 -107°; C3-O4-C5-F6 -63°; N1-C2-O9-C10 3°; C2-O9-C10-O11 -66°; hydrogen bond O11-H···N1 2.16 Å", "delta_e_kj_per_mol": 1.8}
{"conformer": "3", "shape": "N1-C2-C3-O4 0°; C2-C3-O4-C5 -109°; C3-O4-C5-F6 177°; N1-C2-O9-C10 -5°; C2-O9-C10-O11 67°; hydrogen bond O11-H···N1 2.16 Å", "delta_e_kj_per_mol": 1.9}
{"conformer": "4", "shape": "N1-C2-C3-O4 -140°; C2-C3-O4-C5 78°; C3-O4-C5-F6 -60°; N1-C2-O9-C10 7°; C2-O9-C10-O11 -68°; hydrogen bond O11-H···N1 2.15 Å", "delta_e_kj_per_mol": 13.3}
{"conformer": "5", "shape": "N1-C2-C3-O4 -2°; C2-C3-O4-C5 178°; C3-O4-C5-F6 -60°; N1-C2-O9-C10 0°; C2-O9-C10-O11 -178°", "delta_e_kj_per_mol": 18.0}

**N=C(COc1ccccc1)OCF**

{"conformer": "1", "shape": "N1-C2-C3-O4 5°; C2-C3-O4-C5 83°; C3-O4-C5-C6 -12°; N1-C2-O11-C12 -5°; C2-O11-C12-F13 -83°", "delta_e_kj_per_mol": 0.0}
{"conformer": "2", "shape": "N1-C2-C3-O4 -3°; C2-C3-O4-C5 177°; C3-O4-C5-C6 -177°; N1-C2-O11-C12 -6°; C2-O11-C12-F13 -83°", "delta_e_kj_per_mol": 0.2}
{"conformer": "3", "shape": "N1-C2-C3-O4 0°; C2-C3-O4-C5 -180°; C3-O4-C5-C6 180°; N1-C2-O11-C12 -1°; C2-O11-C12-F13 -179°", "delta_e_kj_per_mol": 3.7}
{"conformer": "4", "shape": "N1-C2-C3-O4 -8°; C2-C3-O4-C5 -82°; C3-O4-C5-C6 -171°; N1-C2-O11-C12 -2°; C2-O11-C12-F13 -180°", "delta_e_kj_per_mol": 4.3}